Bond dissociation enthalpy by substituent (calculated, isolated molecules, 298.15 K, ±0.02 eV)

substituent: molecule, product, bond dissociation enthalpy (eV)
isopropyl: CC(C)c1ccc(Cc2ccccc2)o1, CC(C)c1c[c]c(Cc2ccccc2)o1 + [H], 5.200
methoxy: COc1ccc(Cc2ccccc2)o1, COc1c[c]c(Cc2ccccc2)o1 + [H], 5.205
phenyl: c1ccc(Cc2ccc(-c3ccccc3)o2)cc1, [c]1cc(-c2ccccc2)oc1Cc1ccccc1 + [H], 5.212
mercapto: Sc1ccc(Cc2ccccc2)o1, Sc1c[c]c(Cc2ccccc2)o1 + [H], 5.213
vinyl: C=Cc1ccc(Cc2ccccc2)o1, C=Cc1c[c]c(Cc2ccccc2)o1 + [H], 5.215
dimethoxyphosphoryl: COP(=O)(OC)c1ccc(Cc2ccccc2)o1, COP(=O)(OC)c1c[c]c(Cc2ccccc2)o1 + [H], 5.227
carboxy: O=C(O)c1ccc(Cc2ccccc2)o1, O=C(O)c1c[c]c(Cc2ccccc2)o1 + [H], 5.235
cyano: N#Cc1ccc(Cc2ccccc2)o1, N#Cc1c[c]c(Cc2ccccc2)o1 + [H], 5.252

phenyl: CSc1ccc(-c2ccccc2)cc1, CSc1[c]cc(-c2ccccc2)cc1 + [H], 4.818
isopropyl: CSc1ccc(C(C)C)cc1, CSc1[c]cc(C(C)C)cc1 + [H], 4.823
methyl: CSc1ccc(C)cc1, CSc1[c]cc(C)cc1 + [H], 4.826
aminomethyl: CSc1ccc(CN)cc1, CSc1[c]cc(CN)cc1 + [H], 4.847
oxiranyl: CSc1ccc(C2CO2)cc1, CSc1[c]cc(C2CO2)cc1 + [H], 4.861
ethynyl: C#Cc1ccc(SC)cc1, C#Cc1c[c]c(SC)cc1 + [H], 4.871
methylsulfonyl: CSc1ccc(S(C)(=O)=O)cc1, CSc1[c]cc(S(C)(=O)=O)cc1 + [H], 4.881
4-aminophenyl: CSc1ccc(-c2ccc(N)cc2)cc1, CSc1[c]cc(-c2ccc(N)cc2)cc1 + [H], 4.905

amino: COC(C)(N)O, [CH2]C(N)(O)OC + [H], 4.451
vinyl: C=CC(C)(O)OC, [CH2]C(O)(C=C)OC + [H], 4.472
carboxymethyl: COC(C)(O)CC(=O)O, [CH2]C(O)(CC(=O)O)OC + [H], 4.476
difluoromethyl: COC(C)(O)C(F)F, [CH2]C(O)(OC)C(F)F + [H], 4.495
carbamoyl: COC(C)(O)C(N)=O, [CH2]C(O)(OC)C(N)=O + [H], 4.503
hydroxy: COC(C)(O)O, [CH2]C(O)(O)OC + [H], 4.512
methoxy: COC(C)(O)OC, [CH2]C(O)(OC)OC + [H], 4.515
acetoxy: COC(C)(O)OC(C)=O, [CH2]C(O)(OC)OC(C)=O + [H], 4.535